Conformers (calculated, isolated molecules, atoms numbered as in the SMILES, hydrogens last, ±0.4 kJ/mol):

C[N@]1[C@@H](Br)[C@@H]1CC(=O)c1n[nH]c2ccccc12

conformer: shape | ΔE (kJ/mol)
- 1: C3-C5-C6-C7 92°; C5-C6-C7-O8 91°; C6-C7-C9-N10 -7° | 0.0
- 2: C3-C5-C6-C7 -144°; C5-C6-C7-O8 106°; C6-C7-C9-N10 -3° | 1.5
- 3: C3-C5-C6-C7 -148°; C5-C6-C7-O8 -9°; C6-C7-C9-N10 -5° | 1.9
- 4: C3-C5-C6-C7 -149°; C5-C6-C7-O8 -53°; C6-C7-C9-N10 -1° | 2.5
- 5: C3-C5-C6-C7 44°; C5-C6-C7-O8 -108°; C6-C7-C9-N10 5° | 3.3

O/N=C/[C@H]1CC[C@H]2C[C@H]2C1

- 1: H11-O1-N2-C3 -180°; N2-C3-C4-C5 121° | 0.0
- 2: H11-O1-N2-C3 -179°; N2-C3-C4-C5 -4° | 1.5
- 3: H11-O1-N2-C3 180°; N2-C3-C4-C5 -122° | 1.6
- 4: H11-O1-N2-C3 179°; N2-C3-C4-C5 14° | 8.6
- 5: H11-O1-N2-C3 180°; N2-C3-C4-C5 116° | 12.8

O/N=C/[C@H]1CC[C@H]2C[C@@H]2C1

- 1: H11-O1-N2-C3 -180°; N2-C3-C4-C5 117° | 0.0
- 2: H11-O1-N2-C3 180°; N2-C3-C4-C5 -121° | 3.1
- 3: H11-O1-N2-C3 180°; N2-C3-C4-C5 -3° | 3.4

O/N=C/[C@H]1CC[C@@H]2C[C@H]2C1

- 1: H11-O1-N2-C3 180°; N2-C3-C4-C5 -1° | 0.0
- 2: H11-O1-N2-C3 -180°; N2-C3-C4-C5 115° | 3.9